Isomers, calculated (isolated molecules, 298.15 K)

C5H8ClN3S (±0.5 kcal/mol)

isomer: enthalpy above the lowest of these (kcal/mol)
C[C@H](CCl)Cc1nnsn1: 0.0
N#C[C@]1(S)CCN[C@H](Cl)N1: 0.9

C14H24N4O3 (±0.3 kcal/mol)

COC(=O)[C@H]1CCN(CC[C@H](CN(C)C)n2ccnc2)O1: 0.0
COC(=O)[C@H]1CCN(CC[C@@H](CN(C)C)n2ccnc2)O1: 0.4

C11H16O (±0.2 kcal/mol)

OCC/C=C/C=C/C=C/C1CC1: 0.0
OCC/C=C/C=C\C=C\C1CC1: 1.3
OCC/C=C/C=C/C=C\C1CC1: 1.5
OCC/C=C/C=C\C=C/C1CC1: 3.1

C14H18BrNS (±0.3 kcal/mol)

C=C[C@H]1N[C@@H](Sc2cccc(C)c2)CC[C@@H]1Br: 0.0
C=C[C@H]1N[C@@H](Sc2cccc(C)c2)CC[C@H]1Br: 0.3
C=C[C@H]1N[C@H](Sc2cccc(C)c2)CC[C@@H]1Br: 1.3
C=C[C@H]1N[C@H](Sc2cccc(C)c2)CC[C@H]1Br: 2.1

C5H11NO4S (±0.5 kcal/mol)

CC(=O)NCOCS(C)(=O)=O: 0.0
C[S@](=O)COCOCC(N)=O: 19.7

C5H7ClF2O (±0.4 kcal/mol)

O=CC[C@H](Cl)CC(F)F: 0.0
O[C@H]1[C@H](Cl)C[C@@H]1C(F)F: 11.0
O[C@H](/C=C/CCl)C(F)F: 12.1

C14H23N7 (±0.3 kcal/mol)

CN(C)CN(C)[C@H]1C[C@H](C#N)C[C@H](Nc2cnccn2)N1: 0.0
CN(C)CN(C)[C@H]1C[C@@H](C#N)C[C@H](Nc2cnccn2)N1: 0.6
CN(C)CN(C)[C@H]1C[C@H](C#N)C[C@@H](Nc2cnccn2)N1: 2.4
CN(C)CN(C)[C@H]1C[C@@H](C#N)C[C@@H](Nc2cnccn2)N1: 3.0

C13H16BrFN6OS (±0.3 kcal/mol)

C=C[C@]12CCN[C@]1(/N=C(/F)NC(=O)c1nnsn1)CC[C@@H](Br)C2: 0.0
C=C[C@]12CCN[C@@]1(/N=C(/F)NC(=O)c1nnsn1)CC[C@H](Br)C2: 0.4
C=C[C@]12CCN[C@]1(/N=C(\F)NC(=O)c1nnsn1)CC[C@@H](Br)C2: 1.0
C=C[C@]12CCN[C@]1(/N=C(/F)NC(=O)c1nnsn1)CC[C@H](Br)C2: 3.1